Computed reaction enthalpies from bond strengths (gas phase, 298.15 K, bond dissociation enthalpies in kJ/mol, machine-learned potential, ±2 kJ/mol)

O=C(O)C1CCCC(Br)C1 + CCl → CC1C(Br)CCCC1C(=O)O + Cl: ΔH -37 kJ/mol
  broken: C-H in O=C(O)C1CCCC(Br)C1 406, C-Cl in CCl 350
  formed: C-C in CC1C(Br)CCCC1C(=O)O 362, H-Cl in Cl 431